## Calculated isomers of C9H7F3O2S (isolated molecules, 298.15 K, ±3 kJ/mol)

isomer: relative enthalpy (kJ/mol)
CSc1cc(C(=O)O)ccc1C(F)(F)F: 0.0
CSc1c(C(=O)O)cccc1C(F)(F)F: 17.3
O=C(OCC(F)(F)F)c1cccc(S)c1: 21.1
CC(=O)Oc1ccc(C(F)(F)F)cc1S: 21.5